Calculated deprotonation enthalpies (isolated molecules, 298.15 K, machine-learned potential, ±0.02 eV):

CC(=O)c1cccnc1CN:

ion formed,atom,deprotonation enthalpy (eV)
[CH2-]C(=O)c1cccnc1CN,C,15.279

CS(=O)(=O)c1c[nH]c2cc(CO)ccc12:

ion formed,atom,deprotonation enthalpy (eV)
CS(=O)(=O)c1c[n-]c2cc(CO)ccc12,N,14.240
CS(=O)(=O)c1c[nH]c2cc(C[O-])ccc12,O,15.692
[CH2-]S(=O)(=O)c1c[nH]c2cc(CO)ccc12,C,15.825